## Conformers of C=C/C=C(/COC)C(=O)[SiH3] (computed, gas phase, atoms numbered as in the SMILES, hydrogens last, ±0.1 kcal/mol)

conformer,shape,relative energy (kcal/mol)
1,C1-C2-C3-C4 -180°; C3-C4-C5-O6 -133°; C4-C5-O6-C7 -173°; C3-C4-C8-O9 12°,0.00
2,C1-C2-C3-C4 -180°; C3-C4-C5-O6 -138°; C4-C5-O6-C7 69°; C3-C4-C8-O9 18°,0.21
3,C1-C2-C3-C4 44°; C3-C4-C5-O6 -3°; C4-C5-O6-C7 179°; C3-C4-C8-O9 -153°,2.35